Acidities, computed (isolated molecules, 298.15 K, from a machine-learned potential, ±0.02 eV)

C=CC(C=O)N=C=O

ion formed: atom | deprotonation enthalpy (eV)
- C=C[C-](C=O)N=C=O: C | 14.403

C=CC(CC#N)N=C=O

- C=CC([CH-]C#N)N=C=O: C | 15.471